## Calculated reaction thermochemistry (gas phase, 298.15 K, ±0.5 kcal/mol)

| reaction | reaction enthalpy (kcal/mol) |
| --- | --- |
| O=[N+]([O-])CCOO + 3 hydrogen ([H][H]) -> NCCOO + 2 water (O) | -104.8 |
| O=[N+]([O-])CCOO + methane (C) -> CCOO + nitromethane (C[N+](=O)[O-]) | 3.9 |
| O=[N+]([O-])CCOO + hydrogen ([H][H]) -> O=[N+]([O-])CCO + water (O) | -76.8 |
| O=[N+]([O-])CCOO + methane (C) -> CC[N+](=O)[O-] + methyl hydroperoxide (COO) | 4.8 |